A relaxed molecule: calculated positions (Å); atoms in no particular order

19
C9H6N2O2
H 1.154 -2.583 0.365
H -1.778 2.668 2.205
C 0.302 -0.540 -2.211
N 2.145 -3.443 -2.862
N 0.012 1.677 2.680
C 0.047 -0.757 0.557
C 1.574 -2.630 -2.268
H -0.840 1.257 -2.019
O -0.240 1.798 3.872
C -1.095 1.955 1.777
C -0.509 0.340 -0.107
H 0.403 -0.465 -3.282
C 0.728 -1.734 -0.148
C -0.392 0.424 -1.496
H -0.060 -0.857 1.627
H -2.139 1.756 0.046
O 1.099 1.370 2.214
C 0.865 -1.622 -1.534
C -1.275 1.385 0.585

Bonds of each atom but hydrogen, with their lengths:
C3: H12 1.078, C14 1.386, C18 1.395
N4: C7 1.158
N5: O9 1.224, C10 1.455, O17 1.222
C6: C11 1.398, C13 1.384, H15 1.080
C7: N4 1.158, C18 1.434
O9: N5 1.224
C10: H2 1.076, N5 1.455, C19 1.333
C11: C6 1.398, C14 1.396, C19 1.469
C13: H1 1.080, C6 1.384, C18 1.397
C14: C3 1.386, H8 1.081, C11 1.396
O17: N5 1.222
C18: C3 1.395, C7 1.434, C13 1.397
C19: C10 1.333, C11 1.469, H16 1.084

Double bonds: N5=O17, C10=C19
Triple bond: N4#C7
Aromatic bonds: C3:C14, C3:C18, C6:C11, C6:C13, C11:C14, C13:C18

SMILES: N#Cc1ccc(/C=C\[N+](=O)[O-])cc1

Atoms in the order of the SMILES: N4, C7, C18, C13, C6, C11, C19, C10, N5, O17, O9, C14, C3